Geometry, calculated (gas phase, Å, at the energy minimum):

13
C3H7O2P
H -2.494 -0.123 -0.887
H 1.380 -1.935 1.085
H 1.732 -0.912 -1.315
O -0.323 -0.587 0.553
H 2.118 0.752 -0.808
H 3.204 -0.578 -0.381
H -2.765 1.479 -0.161
O -0.239 1.629 0.261
C 2.160 -0.297 -0.526
C -0.881 0.608 0.281
P 1.297 -0.526 1.069
C -2.347 0.492 -0.001
H -2.843 -0.003 0.830

Structure: C[P@@H]OC(C)=O

49
C17H29N3
H -2.812 1.559 -2.007
H 1.210 -0.191 -3.624
H -2.458 0.894 3.151
H 1.858 1.519 -0.386
C 3.955 -0.900 -0.150
H -0.175 0.559 3.864
H -0.535 1.372 1.423
C -0.531 -0.057 3.035
H 1.262 2.320 -3.343
H 1.416 -1.448 -0.822
H -0.232 3.106 -2.793
H 1.050 0.856 1.934
H -0.166 -1.516 0.959
C 2.710 -0.794 0.726
C -3.051 1.087 -1.069
C 2.585 -2.031 1.607
C -2.761 -0.910 2.027
C 0.097 -0.530 0.573
H 2.103 0.608 -1.862
C -0.017 0.941 -1.351
H -0.123 -1.058 3.204
H -3.734 -1.243 2.397
H -0.328 1.902 -0.935
N -4.249 1.251 -0.520
H -2.202 -1.816 1.791
C -2.215 0.245 -0.296
H 3.498 -2.194 2.179
C 1.469 0.689 -0.980
H 2.413 -2.919 0.993
H -0.840 -1.039 -1.263
C 1.467 -0.591 -0.136
H -0.280 -1.041 -3.170
C -2.998 -0.110 0.788
H 3.870 -1.751 -0.830
H 4.846 -1.049 0.460
N -4.188 0.517 0.603
H -4.992 0.474 1.202
C -0.811 -0.159 -0.614
H -0.263 0.006 -4.582
H 2.834 0.081 1.372
C -2.052 -0.121 3.137
N -0.338 1.022 -2.775
C 0.114 -0.108 -3.566
C 0.043 0.494 1.726
H -0.171 2.338 -4.384
C 0.163 2.257 -3.350
H 1.758 -1.946 2.311
H 4.105 -0.004 -0.751
H -2.304 -0.572 4.100

Structure: CC(C)[C@@H]1C[C@@H](N(C)C)[C@@H]2c3cn[nH]c3CCCC[C@@H]21

49
C17H29N3
H -2.622 -2.160 3.089
N 1.508 -2.057 -1.121
N 1.338 -1.807 3.137
H 2.097 3.729 0.152
H 1.946 -1.915 -3.200
C 2.451 -2.029 -2.226
H 2.641 3.017 -1.367
C 1.340 -1.497 1.847
C -3.100 -0.745 1.553
C -0.751 0.738 -0.094
H 0.954 1.699 0.760
C 1.826 3.567 -0.891
H -4.143 -0.947 1.802
C 0.726 -0.831 -1.092
H -0.832 2.137 -2.598
H 2.258 -1.530 1.291
H -1.652 2.380 0.917
H 3.017 -2.959 -2.241
C 0.043 -1.194 1.360
H 0.197 -0.715 -2.060
H 0.015 -3.313 -0.364
H 1.272 -4.116 -1.302
H 0.036 3.628 -2.941
H -3.547 0.938 0.301
H -0.219 -1.897 4.437
H 2.013 0.785 -1.796
H 1.754 4.539 -1.380
H 3.152 -1.206 -2.106
C -0.775 -1.341 2.472
C 0.602 1.465 -0.249
H -1.008 1.162 1.989
H -1.330 0.866 -1.015
C 0.514 2.797 -1.007
H -1.217 -1.370 -0.343
H 2.387 0.203 -0.185
C 0.652 -3.223 -1.241
C -2.981 0.742 1.215
C -1.568 1.299 1.060
H -3.477 1.306 2.010
N 0.045 -1.704 3.489
C 1.568 0.430 -0.868
H 0.876 2.087 -3.031
C 0.123 2.647 -2.474
H -2.387 -0.492 3.562
H 0.015 -3.183 -2.140
C -2.246 -1.196 2.736
C -0.374 -0.762 -0.019
H -0.263 3.393 -0.517
H -2.878 -1.363 0.685

Structure: CC(C)[C@@H]1C[C@@H](N(C)C)[C@H]2c3cn[nH]c3CCCC[C@H]21

23
C8H11NOSi2
H -1.675 -2.844 -0.185
H 2.628 0.620 1.210
H 3.868 -0.350 -0.605
Si 2.517 0.044 -0.147
O 0.263 2.338 -1.169
C -0.744 -0.373 1.952
H 1.668 -1.164 -0.088
C -1.109 -2.751 2.416
H -0.444 1.675 1.403
H -1.158 1.300 -2.260
H -1.619 -0.942 -1.769
H 2.638 2.747 -1.771
H -0.496 -0.225 2.993
C -1.038 0.492 -0.285
C -1.383 -0.782 -0.726
C -0.977 1.654 -1.241
H 1.479 0.997 -2.967
C -1.414 -1.854 0.158
C -0.722 0.688 1.062
C -1.091 -1.648 1.498
Si 1.680 1.635 -1.642
H -1.748 2.384 -0.995
N -1.124 -3.639 3.158

Structure: N#Cc1ccc(CO[SiH2][SiH3])cc1